Reaction thermochemistry (calculated, gas phase, 298.15 K, ±0.7 kcal/mol):

reaction                                                    reaction enthalpy (kcal/mol)  Gibbs energy of reaction (kcal/mol)  log10 K
CC(C)CNC(=O)NCCc1ccccc1 + O -> CC(C)CN + O=C(O)NCCc1ccccc1  5.1                           3.2                                  -2.4
CC(C)CNC(=O)NCCl + C -> CC + CCCNC(=O)NCCl                  4.7                           3.6                                  -2.6
CC(C)CNC(=O)NCN(C)C + C -> CC(C)C + CNC(=O)NCN(C)C          7.4                           4.9                                  -3.6
CC(C)CNC(=O)NCS + ClCl -> CC(C)C(Cl)NC(=O)NCS + Cl          -30.2                         -29.8                                21.8